Conformers, computed (isolated molecules, atoms numbered as in the SMILES, hydrogens last, machine-learned potential, ±0.4 kJ/mol)

**C[Si](C)(CO)c1ncnc(NC(=O)[C@@H]2C[C@H]3OCCC[C@@H]32)n1**

conformer: shape | ΔE (kJ/mol)
1: C1-Si2-C4-O5 -173°; Si2-C4-O5-H31 56°; C1-Si2-C6-N7 139°; N9-C10-N11-C12 2°; C10-N11-C12-O13 178°; hydrogen bond O5-H···N7 2.06 Å | 0.00
2: C1-Si2-C4-O5 -58°; Si2-C4-O5-H31 -56°; C1-Si2-C6-N7 96°; N9-C10-N11-C12 3°; C10-N11-C12-O13 177°; hydrogen bond O5-H···N7 2.06 Å | 0.17
3: C1-Si2-C4-O5 41°; Si2-C4-O5-H31 -175°; C1-Si2-C6-N7 98°; N9-C10-N11-C12 -175°; C10-N11-C12-O13 178° | 6.81
4: C1-Si2-C4-O5 170°; Si2-C4-O5-H31 -175°; C1-Si2-C6-N7 -9°; N9-C10-N11-C12 178°; C10-N11-C12-O13 179° | 6.87
5: C1-Si2-C4-O5 -50°; Si2-C4-O5-H31 -172°; C1-Si2-C6-N7 -32°; N9-C10-N11-C12 3°; C10-N11-C12-O13 177° | 11.35

**O=CCSCC(=O)O**

1: O1-C2-C3-S4 98°; C2-C3-S4-C5 -67°; C3-S4-C5-C6 -68°; S4-C5-C6-O7 9°; C5-C6-O8-H14 -178° | 0.00
2: O1-C2-C3-S4 -92°; C2-C3-S4-C5 62°; C3-S4-C5-C6 60°; S4-C5-C6-O7 89°; C5-C6-O8-H14 2°; hydrogen bond O8-H···O1 1.85 Å | 2.67
3: O1-C2-C3-S4 -112°; C2-C3-S4-C5 62°; C3-S4-C5-C6 -83°; S4-C5-C6-O7 -3°; C5-C6-O8-H14 -180° | 4.62
4: O1-C2-C3-S4 4°; C2-C3-S4-C5 -60°; C3-S4-C5-C6 -65°; S4-C5-C6-O7 25°; C5-C6-O8-H14 -177° | 5.71
5: O1-C2-C3-S4 102°; C2-C3-S4-C5 -70°; C3-S4-C5-C6 177°; S4-C5-C6-O7 -1°; C5-C6-O8-H14 180° | 6.49

**NN1CCO[C@@H](Cc2ccccc2)C1**

1: H15-N1-N2-C3 162°; O5-C6-C7-C8 -174°; C6-C7-C8-C9 71°; N1 on N2 equatorial; C7 on C6 equatorial | 0.00
2: H15-N1-N2-C3 -82°; O5-C6-C7-C8 71°; C6-C7-C8-C9 108°; N1 on N2 equatorial; C7 on C6 equatorial | 2.31
3: H15-N1-N2-C3 -39°; O5-C6-C7-C8 -70°; C6-C7-C8-C9 77°; N1 on N2 equatorial; C7 on C6 equatorial | 2.43
4: H15-N1-N2-C3 -163°; O5-C6-C7-C8 -169°; C6-C7-C8-C9 76°; N1 on N2 equatorial; C7 on C6 axial | 6.66
5: H15-N1-N2-C3 179°; O5-C6-C7-C8 -175°; C6-C7-C8-C9 74°; N1 on N2 equatorial; C7 on C6 equatorial | 10.31